# Bonds broken and formed (calculated, gas phase, 298.15 K, bond dissociation enthalpies in kJ/mol, machine-learned potential, ±2 kJ/mol)

FC(F)(F)C1C=CC=C1 + hydrogen chloride (Cl) -> FC(F)(Cl)C1C=CC=C1 + hydrogen fluoride (F); broken C-F in FC(F)(F)C1C=CC=C1 533.4, Cl-H in hydrogen chloride (Cl) 431.1; formed C-Cl in FC(F)(Cl)C1C=CC=C1 362.6, F-H in hydrogen fluoride (F) 570.3; ΔH 964.5 - 932.9 = 31.6 kJ/mol

O=C(O)CC1C=CC=C1 + hydrogen ([H][H]) -> CC1C=CC=C1 + formic acid (O=CO); broken C-C in O=C(O)CC1C=CC=C1 391.6, H-H in hydrogen ([H][H]) 435.4; formed C-H in CC1C=CC=C1 426.4, C-H in formic acid (O=CO) 411.6; ΔH 827.0 - 838.0 = -11.0 kJ/mol